## Isomers, calculated (gas phase, 298.15 K)

### C3H6ClNO2 (±1.4 kJ/mol)

{"isomer": "COC(=O)NCCl", "enthalpy_above_the_lowest_of_these_kj_per_mol": 0.0}
{"isomer": "NC(=O)COCCl", "enthalpy_above_the_lowest_of_these_kj_per_mol": 35.3}
{"isomer": "O=C(CCCl)NO", "enthalpy_above_the_lowest_of_these_kj_per_mol": 152.2}
{"isomer": "C[C@@H](Cl)C[N+](=O)[O-]", "enthalpy_above_the_lowest_of_these_kj_per_mol": 286.2}
{"isomer": "O=[N+]([O-])CCCCl", "enthalpy_above_the_lowest_of_these_kj_per_mol": 289.7}
{"isomer": "CO[C@@H](CCl)N=O", "enthalpy_above_the_lowest_of_these_kj_per_mol": 323.4}

### C8H16BNO2S (±1 kJ/mol)

{"isomer": "OB(O)[C@@]12CCCC[C@]1(S)CCN2", "enthalpy_above_the_lowest_of_these_kj_per_mol": 0.0}
{"isomer": "OB(O)[C@@]12CCCC[C@@]1(S)CCN2", "enthalpy_above_the_lowest_of_these_kj_per_mol": 15.9}

### C10H10FN (±2 kJ/mol)

{"isomer": "CCc1cc2cccc(F)c2[nH]1", "enthalpy_above_the_lowest_of_these_kj_per_mol": 0.0}
{"isomer": "CCc1c[nH]c2cc(F)ccc12", "enthalpy_above_the_lowest_of_these_kj_per_mol": 2.9}
{"isomer": "CCc1cccc2cc(F)[nH]c12", "enthalpy_above_the_lowest_of_these_kj_per_mol": 13.0}
{"isomer": "CCc1ccc2c(F)c[nH]c2c1", "enthalpy_above_the_lowest_of_these_kj_per_mol": 28.3}

### C15H17NO (±1.1 kJ/mol)

{"isomer": "C#CC[C@@H](C=C)N/C=C/c1ccc(OC)cc1", "enthalpy_above_the_lowest_of_these_kj_per_mol": 0.0}
{"isomer": "C#CC[C@@H](C=C)N/C=C\\c1ccc(OC)cc1", "enthalpy_above_the_lowest_of_these_kj_per_mol": 0.4}